Conformers (computed, isolated molecules, atoms numbered as in the SMILES, hydrogens last, machine-learned potential, ±0.4 kJ/mol)

CCO[C@H]1CC[C@@H](C(N)=O)C[C@@](C#N)(OC(N)=O)S1:

conformer,shape,energy above the lowest (kJ/mol)
1,C1-C2-O3-C4 -180°; C2-O3-C4-C5 157°; C6-C7-C8-N9 -155°; C7-C8-N9-H31 5°; C11-C12-O15-C16 62°,0.00
2,C1-C2-O3-C4 179°; C2-O3-C4-C5 159°; C6-C7-C8-N9 -150°; C7-C8-N9-H31 -171°; C11-C12-O15-C16 -68°,7.42
3,C1-C2-O3-C4 -177°; C2-O3-C4-C5 162°; C6-C7-C8-N9 -153°; C7-C8-N9-H31 -7°; C11-C12-O15-C16 -70°,16.64
4,C1-C2-O3-C4 177°; C2-O3-C4-C5 158°; C6-C7-C8-N9 61°; C7-C8-N9-H31 -13°; C11-C12-O15-C16 -69°,17.87
5,C1-C2-O3-C4 -174°; C2-O3-C4-C5 162°; C6-C7-C8-N9 -98°; C7-C8-N9-H31 -6°; C11-C12-O15-C16 -170°,20.12

CCCC(=O)Nc1ccccc1:

conformer,shape,energy above the lowest (kJ/mol)
1,C1-C2-C3-C4 -66°; C2-C3-C4-O5 -41°; C3-C4-N6-C7 177°; C4-N6-C7-C8 2°,0.00
2,C1-C2-C3-C4 -179°; C2-C3-C4-O5 0°; C3-C4-N6-C7 180°; C4-N6-C7-C8 0°,2.28
3,C1-C2-C3-C4 176°; C2-C3-C4-O5 -70°; C3-C4-N6-C7 -176°; C4-N6-C7-C8 173°,2.62
4,C1-C2-C3-C4 59°; C2-C3-C4-O5 -104°; C3-C4-N6-C7 -177°; C4-N6-C7-C8 178°,3.75

N#CC/N=C\S:

conformer,shape,energy above the lowest (kJ/mol)
1,C2-C3-N4-C5 -180°; N4-C5-S6-H10 -180°,0.00
2,C2-C3-N4-C5 -77°; N4-C5-S6-H10 -173°,0.48
3,C2-C3-N4-C5 -70°; N4-C5-S6-H10 12°,1.83
4,C2-C3-N4-C5 -180°; N4-C5-S6-H10 0°,5.11

10
N#CC/N=C\S conformer 1, 0.00 kJ/mol
N 0.631 0.607 -3.359
C 0.292 0.343 -2.287
C -0.177 -0.010 -0.944
N 0.785 0.398 0.065
C 0.484 0.140 1.268
S -0.996 -0.670 1.796
H -1.144 0.474 -0.780
H -0.344 -1.091 -0.913
H 1.171 0.427 2.055
H -0.702 -0.617 3.098

10
N#CC/N=C\S conformer 2, 0.48 kJ/mol
N 0.789 -1.777 -1.980
C 0.032 -1.338 -1.224
C -0.922 -0.774 -0.261
N -0.881 0.684 -0.252
C 0.090 1.238 0.347
S 1.429 0.408 1.144
H -1.922 -1.091 -0.545
H -0.696 -1.191 0.726
H 0.131 2.320 0.377
H 1.950 1.520 1.669

10
N#CC/N=C\S conformer 3, 1.83 kJ/mol
N 2.098 -1.274 0.710
C 0.986 -0.967 0.776
C -0.418 -0.539 0.840
N -1.042 -0.448 -0.471
C -0.685 0.477 -1.265
S 0.522 1.749 -1.126
H -0.967 -1.267 1.431
H -0.457 0.421 1.365
H -1.202 0.546 -2.217
H 1.166 1.302 -0.043

10
N#CC/N=C\S conformer 4, 5.11 kJ/mol
N -0.288 2.796 1.724
C -0.153 1.769 1.214
C 0.033 0.444 0.612
N -0.280 0.479 -0.802
C -0.177 -0.595 -1.469
S 0.300 -2.222 -0.987
H 1.070 0.140 0.781
H -0.613 -0.260 1.145
H -0.412 -0.563 -2.528
H 0.521 -1.988 0.309

CCCSCC(C)=O:

conformer,shape,energy above the lowest (kJ/mol)
1,C1-C2-C3-S4 178°; C2-C3-S4-C5 66°; C3-S4-C5-C6 62°; S4-C5-C6-C7 82°,0.00
2,C1-C2-C3-S4 -178°; C2-C3-S4-C5 -70°; C3-S4-C5-C6 -65°; S4-C5-C6-C7 -81°,0.08
3,C1-C2-C3-S4 -58°; C2-C3-S4-C5 -60°; C3-S4-C5-C6 -61°; S4-C5-C6-C7 -81°,0.88
4,C1-C2-C3-S4 -179°; C2-C3-S4-C5 -178°; C3-S4-C5-C6 -66°; S4-C5-C6-C7 -80°,2.75
5,C1-C2-C3-S4 179°; C2-C3-S4-C5 97°; C3-S4-C5-C6 -60°; S4-C5-C6-C7 -76°,3.50